Bond lengths and angles (computed, isolated molecules, atoms numbered as in the SMILES, hydrogens last)

COCC(=S)OC[SiH3]:

bond: length (Å)
- C1-O2: 1.413
- O2-C3: 1.400
- C3-C4: 1.519
- C4=S5: 1.627
- C4-O6: 1.327
- O6-C7: 1.441
- C7-Si8: 1.884

angle: value (degrees)
- C1-O2-C3: 111.8
- O2-C3-C4: 113.9
- C3-C4-S5: 123.5
- C3-C4-O6: 110.3
- S5-C4-O6: 126.2
- C4-O6-C7: 118.3
- O6-C7-Si8: 106.9

C=C/C(O)=C\C(=O)CN:

bond: length (Å)
- C1=C2: 1.337
- C2-C3: 1.457
- C3-O4: 1.354
- C3=C5: 1.355
- C5-C6: 1.468
- C6=O7: 1.219
- C6-C8: 1.526
- C8-N9: 1.444

angle: value (degrees)
- C1-C2-C3: 122.4
- C2-C3-O4: 113.4
- C2-C3-C5: 125.4
- O4-C3-C5: 121.1
- C3-C5-C6: 126.8
- C5-C6-O7: 125.6
- C5-C6-C8: 114.1
- O7-C6-C8: 120.3
- C6-C8-N9: 115.7

CO[C@@H]1C[C@@H]2[C@H]3CC[C@@H](NN)[C@@H](C#N)[C@@H]3NC[C@H]2[C@@H](F)C1:

bond: length (Å)
- C1-O2: 1.410
- O2-C3: 1.417
- C3-C4: 1.517
- C4-C5: 1.527
- C5-C6: 1.532
- C6-C7: 1.526
- C7-C8: 1.525
- C8-C9: 1.524
- C9-N10: 1.460
- N10-N11: 1.426
- C9-C12: 1.538
- C12-C13: 1.467
- C13#N14: 1.157
- C12-C15: 1.535
- C15-N16: 1.456
- N16-C17: 1.458
- C17-C18: 1.519
- C18-C19: 1.516
- C19-F20: 1.404
- C19-C21: 1.514
- C21-C3: 1.525
- C18-C5: 1.531
- C15-C6: 1.530

angle: value (degrees)
- C1-O2-C3: 113.4
- O2-C3-C4: 107.0
- O2-C3-C21: 111.8
- C4-C3-C21: 111.1
- C3-C4-C5: 111.6
- C4-C5-C6: 113.1
- C4-C5-C18: 109.8
- C6-C5-C18: 110.0
- C5-C6-C7: 112.9
- C5-C6-C15: 109.8
- C7-C6-C15: 110.1
- C6-C7-C8: 111.1
- C7-C8-C9: 112.7
- C8-C9-N10: 109.5